**Electron affinities of radicals (computed, isolated molecules, 298.15 K, ±0.5 kcal/mol)**

radical,anion,electron affinity (kcal/mol)
COC(=O)[CH]C(C)C1CCC(O)CSC1,COC(=O)[CH-]C(C)C1CCC(O)CSC1,45.1
[CH2]C(=O)OC(C)S,[CH2-]C(=O)OC(C)S,47.5
O=C[CH]Cc1ccc(F)cc1,O=C[CH-]Cc1ccc(F)cc1,48.5
COC(=O)CC(C)C1CCC([O])CSC1,COC(=O)CC(C)C1CCC([O-])CSC1,53.5
CC(=O)OC(C)[S],CC(=O)OC(C)[S-],57.3